**Effects of one substituent, calculated (isolated molecules, 298.15 K, ±0.5 kcal/mol)**

Addition of bromine to the C=C bond with BrBr:

substituent: molecule, product, reaction enthalpy (kcal/mol)
cyano: CSC1=CCCC1C#N, CSC1(Br)C(Br)CCC1C#N, -23.9
dimethylphosphino: CSC1=CCCC1P(C)C, CSC1(Br)C(Br)CCC1P(C)C, -23.9
benzyl: CSC1=CCCC1Cc1ccccc1, CSC1(Br)C(Br)CCC1Cc1ccccc1, -24.3
hydroxymethyl: CSC1=CCCC1CO, CSC1(Br)C(Br)CCC1CO, -21.6
4-(trifluoromethyl)phenyl: CSC1=CCCC1c1ccc(C(F)(F)F)cc1, CSC1(Br)C(Br)CCC1c1ccc(C(F)(F)F)cc1, -23.4
H: CSC1=CCCC1, CSC1(Br)CCCC1Br, -25.0

Bond dissociation enthalpy:

substituent: molecule, product, bond dissociation enthalpy (kcal/mol)
dihydroxyboryl: O=C(O)C(NF)B(O)O, O=[C]C(NF)B(O)O + [OH], 110.1
difluoromethyl: O=C(O)C(NF)C(F)F, O=[C]C(NF)C(F)F + [OH], 110.5
cyclobutyl: O=C(O)C(NF)C1CCC1, O=[C]C(NF)C1CCC1 + [OH], 110.3
phenyl: O=C(O)C(NF)c1ccccc1, O=[C]C(NF)c1ccccc1 + [OH], 110.2
H: O=C(O)CNF, O=[C]CNF + [OH], 110.2
methoxy: COC(NF)C(=O)O, COC([C]=O)NF + [OH], 109.3